Conformers, calculated (gas phase, atoms numbered as in the SMILES, hydrogens last, ±0.1 kcal/mol)

**N#Cc1ccc([C@H]2CCC=C2CCl)cc1**

| conformer | shape | relative energy (kcal/mol) |
| --- | --- | --- |
| 1 | C5-C6-C7-C8 -61°; C10-C11-C12-Cl13 -116° | 0.00 |
| 2 | C5-C6-C7-C8 -51°; C10-C11-C12-Cl13 -122° | 0.33 |
| 3 | C5-C6-C7-C8 -65°; C10-C11-C12-Cl13 1° | 1.29 |
| 4 | C5-C6-C7-C8 -77°; C10-C11-C12-Cl13 1° | 1.32 |
| 5 | C5-C6-C7-C8 106°; C10-C11-C12-Cl13 119° | 1.85 |

**N#Cc1ccc([C@H]2CCC=C2c2ccco2)cc1**

| conformer | shape | relative energy (kcal/mol) |
| --- | --- | --- |
| 1 | C5-C6-C7-C8 105°; C10-C11-C12-C13 -174° | 0.00 |
| 2 | C5-C6-C7-C8 -75°; C10-C11-C12-C13 175° | 0.03 |
| 3 | C5-C6-C7-C8 -76°; C10-C11-C12-C13 10° | 1.42 |
| 4 | C5-C6-C7-C8 -73°; C10-C11-C12-C13 23° | 1.56 |

**NC(=O)C1=CCC[C@H]1C1CC1**

| conformer | shape | relative energy (kcal/mol) |
| --- | --- | --- |
| 1 | H12-N1-C2-O3 9°; N1-C2-C4-C5 -21°; C7-C8-C9-C10 -160° | 0.00 |
| 2 | H12-N1-C2-O3 -166°; N1-C2-C4-C5 175°; C7-C8-C9-C10 -69° | 0.22 |
| 3 | H12-N1-C2-O3 -164°; N1-C2-C4-C5 173°; C7-C8-C9-C10 69° | 1.01 |
| 4 | H12-N1-C2-O3 10°; N1-C2-C4-C5 -14°; C7-C8-C9-C10 -43° | 1.21 |
| 5 | H12-N1-C2-O3 166°; N1-C2-C4-C5 174°; C7-C8-C9-C10 -47° | 1.88 |

**NC(=O)C1=CCC[C@H]1C1CCC1**

| conformer | shape | relative energy (kcal/mol) |
| --- | --- | --- |
| 1 | H13-N1-C2-O3 161°; N1-C2-C4-C5 -22°; C7-C8-C9-C10 -71° | 0.00 |
| 2 | H13-N1-C2-O3 9°; N1-C2-C4-C5 -18°; C7-C8-C9-C10 -60° | 0.54 |
| 3 | H13-N1-C2-O3 9°; N1-C2-C4-C5 -30°; C7-C8-C9-C10 -47° | 0.55 |
| 4 | H13-N1-C2-O3 8°; N1-C2-C4-C5 -26°; C7-C8-C9-C10 59° | 0.85 |
| 5 | H13-N1-C2-O3 9°; N1-C2-C4-C5 172°; C7-C8-C9-C10 -62° | 1.15 |

**NC(=O)C1=CCC[C@H]1F**

| conformer | shape | relative energy (kcal/mol) |
| --- | --- | --- |
| 1 | H10-N1-C2-O3 -9°; N1-C2-C4-C5 -175° | 0.00 |
| 2 | H10-N1-C2-O3 10°; N1-C2-C4-C5 -25° | 1.87 |
| 3 | H10-N1-C2-O3 10°; N1-C2-C4-C5 -36° | 2.68 |

**NC(=O)C1=CCC[C@H]1c1ccc(N)cc1**

| conformer | shape | relative energy (kcal/mol) |
| --- | --- | --- |
| 1 | H16-N1-C2-O3 -10°; N1-C2-C4-C5 170°; C7-C8-C9-C10 70°; C11-C12-N13-H26 27° | 0.00 |
| 2 | H16-N1-C2-O3 -161°; N1-C2-C4-C5 -167°; C7-C8-C9-C10 -106°; C11-C12-N13-H26 27° | 0.04 |
| 3 | H16-N1-C2-O3 159°; N1-C2-C4-C5 -25°; C7-C8-C9-C10 34°; C11-C12-N13-H26 -156° | 1.71 |
| 4 | H16-N1-C2-O3 10°; N1-C2-C4-C5 -24°; C7-C8-C9-C10 -149°; C11-C12-N13-H26 -156° | 1.75 |